**Conformers, computed (gas phase, atoms numbered as in the SMILES, hydrogens last, from a machine-learned potential, ±0.4 kJ/mol)**

**CC/C=C\[C@@H]1C[C@H]1Br**

{"conformer": "1", "shape": "C1-C2-C3-C4 -119°; C3-C4-C5-C6 131°", "delta_e_kj_per_mol": 0.0}
{"conformer": "2", "shape": "C1-C2-C3-C4 118°; C3-C4-C5-C6 147°", "delta_e_kj_per_mol": 1.2}
{"conformer": "3", "shape": "C1-C2-C3-C4 118°; C3-C4-C5-C6 -53°", "delta_e_kj_per_mol": 2.2}
{"conformer": "4", "shape": "C1-C2-C3-C4 -122°; C3-C4-C5-C6 -54°", "delta_e_kj_per_mol": 3.1}

**CC/C=C\[C@@H]1C[C@@H]1C(=O)O**

{"conformer": "1", "shape": "C1-C2-C3-C4 -117°; C3-C4-C5-C6 -151°; C6-C7-C8-O9 -17°; C7-C8-O10-H22 180°", "delta_e_kj_per_mol": 0.0}
{"conformer": "2", "shape": "C1-C2-C3-C4 120°; C3-C4-C5-C6 -152°; C6-C7-C8-O9 -16°; C7-C8-O10-H22 179°", "delta_e_kj_per_mol": 0.1}
{"conformer": "3", "shape": "C1-C2-C3-C4 120°; C3-C4-C5-C6 -157°; C6-C7-C8-O9 162°; C7-C8-O10-H22 -179°", "delta_e_kj_per_mol": 6.6}
{"conformer": "4", "shape": "C1-C2-C3-C4 -108°; C3-C4-C5-C6 165°; C6-C7-C8-O9 170°; C7-C8-O10-H22 -176°", "delta_e_kj_per_mol": 7.0}

**CC/C=C\[C@@H]1C[C@H]1C(=O)O**

{"conformer": "1", "shape": "C1-C2-C3-C4 -113°; C3-C4-C5-C6 144°; C6-C7-C8-O9 30°; C7-C8-O10-H22 -180°", "delta_e_kj_per_mol": 0.0}
{"conformer": "2", "shape": "C1-C2-C3-C4 117°; C3-C4-C5-C6 -53°; C6-C7-C8-O9 32°; C7-C8-O10-H22 -180°", "delta_e_kj_per_mol": 0.6}
{"conformer": "3", "shape": "C1-C2-C3-C4 119°; C3-C4-C5-C6 148°; C6-C7-C8-O9 31°; C7-C8-O10-H22 -180°", "delta_e_kj_per_mol": 0.8}
{"conformer": "4", "shape": "C1-C2-C3-C4 -123°; C3-C4-C5-C6 -53°; C6-C7-C8-O9 31°; C7-C8-O10-H22 -180°", "delta_e_kj_per_mol": 1.4}
{"conformer": "5", "shape": "C1-C2-C3-C4 116°; C3-C4-C5-C6 -54°; C6-C7-C8-O9 -147°; C7-C8-O10-H22 180°", "delta_e_kj_per_mol": 5.0}

**CC/C=C/[C@@H]1C[C@@H]1C1CCC1**

{"conformer": "1", "shape": "C1-C2-C3-C4 -119°; C3-C4-C5-C6 -149°; C6-C7-C8-C9 -157°", "delta_e_kj_per_mol": 0.0}
{"conformer": "2", "shape": "C1-C2-C3-C4 -117°; C3-C4-C5-C6 -20°; C6-C7-C8-C9 -160°", "delta_e_kj_per_mol": 1.3}
{"conformer": "3", "shape": "C1-C2-C3-C4 119°; C3-C4-C5-C6 -21°; C6-C7-C8-C9 -162°", "delta_e_kj_per_mol": 1.8}
{"conformer": "4", "shape": "C1-C2-C3-C4 118°; C3-C4-C5-C6 148°; C6-C7-C8-C9 -161°", "delta_e_kj_per_mol": 7.0}
{"conformer": "5", "shape": "C1-C2-C3-C4 0°; C3-C4-C5-C6 151°; C6-C7-C8-C9 -162°", "delta_e_kj_per_mol": 8.7}